Calculated conformers (isolated molecules, atoms numbered as in the SMILES, hydrogens last, ±0.4 kJ/mol):

**O=C(O)Nc1nnno1**

| conformer | shape | relative energy (kJ/mol) |
| --- | --- | --- |
| 1 | O1-C2-O3-H10 -180°; O1-C2-N4-C5 -179°; C2-N4-C5-N6 -1°; hydrogen bond O3-H···N6 1.80 Å | 0.0 |
| 2 | O1-C2-O3-H10 0°; O1-C2-N4-C5 0°; C2-N4-C5-N6 -180° | 5.5 |
| 3 | O1-C2-O3-H10 0°; O1-C2-N4-C5 179°; C2-N4-C5-N6 -179° | 8.5 |
| 4 | O1-C2-O3-H10 0°; O1-C2-N4-C5 180°; C2-N4-C5-N6 0° | 13.0 |
| 5 | O1-C2-O3-H10 0°; O1-C2-N4-C5 1°; C2-N4-C5-N6 0° | 13.1 |

**O/N=C/c1nc(NOC(F)(F)F)c(F)nc1Cl**

| conformer | shape | relative energy (kJ/mol) |
| --- | --- | --- |
| 1 | H18-O1-N2-C3 -180°; N2-C3-C4-N5 2°; N5-C6-N7-O8 131°; C6-N7-O8-C9 139°; N7-O8-C9-F10 62° | 0.0 |
| 2 | H18-O1-N2-C3 180°; N2-C3-C4-N5 4°; N5-C6-N7-O8 -30°; C6-N7-O8-C9 118°; N7-O8-C9-F10 -57° | 1.0 |
| 3 | H18-O1-N2-C3 180°; N2-C3-C4-N5 179°; N5-C6-N7-O8 31°; C6-N7-O8-C9 -120°; N7-O8-C9-F10 58° | 2.3 |
| 4 | H18-O1-N2-C3 180°; N2-C3-C4-N5 174°; N5-C6-N7-O8 131°; C6-N7-O8-C9 138°; N7-O8-C9-F10 -180° | 2.7 |

**O/N=C\c1nc(NOC(F)(F)F)c(F)nc1Cl**

| conformer | shape | relative energy (kJ/mol) |
| --- | --- | --- |
| 1 | H18-O1-N2-C3 0°; N2-C3-C4-N5 1°; N5-C6-N7-O8 31°; C6-N7-O8-C9 -120°; N7-O8-C9-F10 179°; hydrogen bond O1-H···N5 1.78 Å | 0.0 |
| 2 | H18-O1-N2-C3 -180°; N2-C3-C4-N5 -120°; N5-C6-N7-O8 32°; C6-N7-O8-C9 -120°; N7-O8-C9-F10 59° | 6.3 |
| 3 | H18-O1-N2-C3 -179°; N2-C3-C4-N5 -120°; N5-C6-N7-O8 -129°; C6-N7-O8-C9 -139°; N7-O8-C9-F10 60° | 6.3 |
| 4 | H18-O1-N2-C3 180°; N2-C3-C4-N5 -119°; N5-C6-N7-O8 -32°; C6-N7-O8-C9 120°; N7-O8-C9-F10 -178° | 6.6 |
| 5 | H18-O1-N2-C3 -177°; N2-C3-C4-N5 -46°; N5-C6-N7-O8 -129°; C6-N7-O8-C9 -139°; N7-O8-C9-F10 -61° | 7.8 |